# Calculated reaction enthalpies from bond strengths (isolated molecules, 298.15 K, bond dissociation enthalpies in kJ/mol, ±2 kJ/mol)

CC(=O)NCNS(=O)(=O)CC1CC1 + O → O=S(=O)(CC1CC1)NCO + CC(N)=O
Broken: C-N in CC(=O)NCNS(=O)(=O)CC1CC1 406, O-H in O 496
Formed: C-O in O=S(=O)(CC1CC1)NCO 402, N-H in CC(N)=O 467
ΔH = 902 - 869 = 33 kJ/mol

CCCCCCC=O + F → O=CCCF + CCCC
Broken: C-C in CCCCCCC=O 369, F-H in F 570
Formed: C-F in O=CCCF 468, C-H in CCCC 424
ΔH = 939 - 892 = 47 kJ/mol

CC(C)(C)CC(C)(C)N + ClCl → CC(C)(N)Cl + CC(C)(C)CCl
Broken: C-C in CC(C)(C)CC(C)(C)N 320, Cl-Cl in ClCl 242
Formed: C-Cl in CC(C)(N)Cl 349, C-Cl in CC(C)(C)CCl 360
ΔH = 562 - 709 = -147 kJ/mol

CC(=O)C(C)N + ClCl → CC(=O)C(C)Cl + NCl
Broken: C-N in CC(=O)C(C)N 324, Cl-Cl in ClCl 242
Formed: C-Cl in CC(=O)C(C)Cl 311, N-Cl in NCl 256
ΔH = 566 - 567 = -1 kJ/mol

CNC(=O)C(F)CS(C)(=O)=O + [H][H] → CS(=O)(=O)CCF + CNC=O
Broken: C-C in CNC(=O)C(F)CS(C)(=O)=O 366, H-H in [H][H] 435
Formed: C-H in CS(=O)(=O)CCF 414, C-H in CNC=O 394
ΔH = 801 - 808 = -7 kJ/mol